# Calculated proton affinities of COc1cnc(C)nc1 (isolated molecules, 298.15 K, ±0.5 kcal/mol)

ion formed: atom, proton affinity (kcal/mol)
COc1cnc(C)[nH+]c1: N, 221.1
C[OH+]c1cnc(C)nc1: O, 177.2